Enthalpies of homolysis (computed, isolated molecules, 298.15 K, some bonds left out, machine-learned potential, ±0.5 kcal/mol)

NCc1ccc(C(=O)O)cc1Cl:

bond: radicals formed; enthalpy of homolysis (kcal/mol)
C-H: NCc1ccc(C(=O)O)[c]c1Cl + [H]; 115.3
C-H: NCc1c[c]c(C(=O)O)cc1Cl + [H]; 114.4
C-H: NCc1[c]cc(C(=O)O)cc1Cl + [H]; 113.0
O-H: NCc1ccc(C([O])=O)cc1Cl + [H]; 110.0
C-O: NCc1ccc([C]=O)cc1Cl + [OH]; 109.9
C-C: NCc1cc[c]cc1Cl + O=[C]O; 106.9
N-H: [NH]Cc1ccc(C(=O)O)cc1Cl + [H]; 101.2
C-C: [CH2]N + O=C(O)c1cc[c]c(Cl)c1; 98.2
C-Cl: NCc1[c]cc(C(=O)O)cc1 + [Cl]; 97.1
C-H: N[CH]c1ccc(C(=O)O)cc1Cl + [H]; 78.1
C-N: [NH2] + [CH2]c1ccc(C(=O)O)cc1Cl; 73.0

O=C1CC(C2CC2)CCN1O:

C-H: O=C1CC(C2[CH]C2)CCN1O + [H]; 109.1
C-H: O=C1CC([C]2CC2)CCN1O + [H]; 106.8
C-H: O=C1CC(C2CC2)[CH]CN1O + [H]; 100.3
C-C: O=C1C[CH]CCN1O + [CH]1CC1; 98.7
C-H: O=C1C[C](C2CC2)CCN1O + [H]; 96.4
C-H: O=C1[CH]C(C2CC2)CCN1O + [H]; 94.3
C-H: O=C1CC(C2CC2)C[CH]N1O + [H]; 91.5
O-H: [O]N1CCC(C2CC2)CC1=O + [H]; 83.7
N-O: O=C1CC(C2CC2)CC[N]1 + [OH]; 71.8

COCC(=O)N1CCCC1(NC(C)=O)S(C)(=O)=O:

N-H: COCC(=O)N1CCCC1([N]C(C)=O)S(C)(=O)=O + [H]; 109.8
C-H: [CH2]S(=O)(=O)C1(NC(C)=O)CCCN1C(=O)COC + [H]; 104.1
C-H: COCC(=O)N1CC[CH]C1(NC(C)=O)S(C)(=O)=O + [H]; 98.9
C-H: [CH2]C(=O)NC1(S(C)(=O)=O)CCCN1C(=O)COC + [H]; 97.9
C-H: COCC(=O)N1C[CH]CC1(NC(C)=O)S(C)(=O)=O + [H]; 97.6
C-H: [CH2]OCC(=O)N1CCCC1(NC(C)=O)S(C)(=O)=O + [H]; 97.0
C-H: COCC(=O)N1[CH]CCC1(NC(C)=O)S(C)(=O)=O + [H]; 93.8
C-N: COCC(=O)N1CCCC1([NH])S(C)(=O)=O + C[C]=O; 93.2
C-N: COCC(=O)N1CCC[C]1S(C)(=O)=O + CC([NH])=O; 90.7
C-N: COC[C]=O + CC(=O)NC1(S(C)(=O)=O)CCC[N]1; 89.7
C-H: CO[CH]C(=O)N1CCCC1(NC(C)=O)S(C)(=O)=O + [H]; 88.3
C-C: COCC(=O)N1CCCC1(N[C]=O)S(C)(=O)=O + [CH3]; 88.1
C-O: [CH3] + CC(=O)NC1(S(C)(=O)=O)CCCN1C(=O)C[O]; 84.1
C-C: [CH2]OC + CC(=O)NC1(S(C)(=O)=O)CCCN1[C]=O; 81.7
C-O: C[O] + [CH2]C(=O)N1CCCC1(NC(C)=O)S(C)(=O)=O; 78.8
C-S: COCC(=O)N1CCC[C]1NC(C)=O + C[S](=O)=O; 58.1

CC(=O)NC1CCN(F)C(=O)C1:

N-H: CC(=O)[N]C1CCN(F)C(=O)C1 + [H]; 108.5
C-H: CC(=O)NC1[CH]CN(F)C(=O)C1 + [H]; 102.1
C-H: [CH2]C(=O)NC1CCN(F)C(=O)C1 + [H]; 98.4
C-N: C[C]=O + [NH]C1CCN(F)C(=O)C1; 97.3
C-N: CC([NH])=O + O=C1C[CH]CCN1F; 96.3
C-H: CC(=O)NC1[CH]C(=O)N(F)CC1 + [H]; 96.1
C-H: CC(=O)N[C]1CCN(F)C(=O)C1 + [H]; 95.5
C-H: CC(=O)NC1C[CH]N(F)C(=O)C1 + [H]; 94.7
C-C: [CH3] + O=[C]NC1CCN(F)C(=O)C1; 89.2
F-N: CC(=O)NC1CC[N]C(=O)C1 + [F]; 71.3

O=[N+]([O-])CCCl:

C-H: O=[N+]([O-])[CH]CCl + [H]; 98.0
C-H: O=[N+]([O-])C[CH]Cl + [H]; 97.6
C-C: [CH2][N+](=O)[O-] + [CH2]Cl; 87.2
C-Cl: [CH2]C[N+](=O)[O-] + [Cl]; 83.5
C-N: O=[N+][O-] + [CH2]CCl; 59.0

N#CC1OC1CCO:

C-C: [C]#N + OCCC1[CH]O1; 121.9
O-H: N#CC1OC1CC[O] + [H]; 106.0
C-H: N#CC1O[C]1CCO + [H]; 103.4
C-H: N#C[C]1OC1CCO + [H]; 100.3
C-C: N#CC1[CH]O1 + [CH2]CO; 99.0
C-H: N#CC1OC1[CH]CO + [H]; 98.8
C-O: [CH2]CC1OC1C#N + [OH]; 95.5
C-H: N#CC1OC1C[CH]O + [H]; 95.0
C-C: [CH2]C1OC1C#N + [CH2]O; 85.8